## Conformers of F[C@H]1[C@H]2CC[C@@H]2C[C@H]1OC(F)(F)F, calculated (isolated molecules, atoms numbered as in the SMILES, hydrogens last, ±0.004 eV)

| conformer | shape | ΔE (eV) |
| --- | --- | --- |
| 1 | C7-C8-O9-C10 -153°; C8-O9-C10-F11 -55° | 0.000 |
| 2 | C7-C8-O9-C10 24°; C8-O9-C10-F11 41° | 0.161 |
| 3 | C7-C8-O9-C10 64°; C8-O9-C10-F11 -142° | 0.201 |